# Bonds broken and formed, computed (gas phase, 298.15 K, bond dissociation enthalpies in kJ/mol, from a machine-learned potential, ±2 kJ/mol)

CC(=O)CCCCC=O + chloromethane, CCl → acetaldehyde, CC=O + CC(=O)CCCCCl: ΔH -8.0 kJ/mol
  broken: C-C in CC(=O)CCCCC=O 350.5, C-Cl in chloromethane, CCl 349.7
  formed: C-C in acetaldehyde, CC=O 353.0, C-Cl in CC(=O)CCCCCl 355.2

NCc1cccc(C(=O)C[N+](=O)[O-])c1 + hydrogen bromide, Br → NCBr + O=C(C[N+](=O)[O-])c1ccccc1: ΔH 10.5 kJ/mol
  broken: C-C in NCc1cccc(C(=O)C[N+](=O)[O-])c1 404.8, Br-H in hydrogen bromide, Br 364.7
  formed: C-Br in NCBr 285.1, C-H in O=C(C[N+](=O)[O-])c1ccccc1 473.9

CC(C)(C)C=CCc1ccccc1 + hydrogen sulfide, S → methanethiol, CS + CC(C)C=CCc1ccccc1: ΔH 28.2 kJ/mol
  broken: C-C in CC(C)(C)C=CCc1ccccc1 307.3, S-H in hydrogen sulfide, S 380.5
  formed: C-S in methanethiol, CS 311.1, C-H in CC(C)C=CCc1ccccc1 348.5

CC(C)c1cnccc1C1CC1 + methane, C → isobutane, CC(C)C + (4-pyridyl)cyclopropane, c1cc(C2CC2)ccn1: ΔH 10.7 kJ/mol
  broken: C-C in CC(C)c1cnccc1C1CC1 413.0, C-H in methane, C 438.0
  formed: C-C in isobutane, CC(C)C 369.2, C-H in (4-pyridyl)cyclopropane, c1cc(C2CC2)ccn1 471.1